Conformers of O=C(F)CC(=O)c1ccc(F)cc1 (computed, gas phase, atoms numbered as in the SMILES, hydrogens last, from a machine-learned potential, ±0.1 kcal/mol)

conformer: shape, relative energy (kcal/mol)
1: O1-C2-C4-C5 119°; C2-C4-C5-O6 112°; C4-C5-C7-C8 -3°, 0.00
2: O1-C2-C4-C5 124°; C2-C4-C5-O6 117°; C4-C5-C7-C8 174°, 0.00
3: O1-C2-C4-C5 104°; C2-C4-C5-O6 -2°; C4-C5-C7-C8 180°, 0.01
4: O1-C2-C4-C5 1°; C2-C4-C5-O6 106°; C4-C5-C7-C8 1°, 0.21

19
O=C(F)CC(=O)c1ccc(F)cc1 conformer 1, 0.00 kcal/mol
O 2.929 1.517 0.582
C 1.869 1.955 0.871
F 1.550 2.193 2.156
C 0.729 2.320 -0.032
C -0.535 1.513 0.270
O -1.506 2.073 0.728
C -0.534 0.056 -0.024
C 0.554 -0.588 -0.616
C 0.504 -1.951 -0.881
C -0.643 -2.645 -0.544
F -0.698 -3.957 -0.798
C -1.739 -2.037 0.049
C -1.677 -0.679 0.307
H 1.052 2.176 -1.060
H 0.474 3.364 0.136
H 1.452 -0.045 -0.871
H 1.333 -2.472 -1.337
H -2.608 -2.627 0.297
H -2.507 -0.165 0.768

19
O=C(F)CC(=O)c1ccc(F)cc1 conformer 2, 0.00 kcal/mol
O 0.281 1.505 2.987
C -0.038 1.996 1.959
F -1.282 2.476 1.784
C 0.784 2.196 0.721
C 0.154 1.554 -0.516
O -0.194 2.254 -1.440
C -0.004 0.077 -0.545
C -0.694 -0.489 -1.621
C -0.876 -1.858 -1.698
C -0.353 -2.650 -0.687
F -0.528 -3.974 -0.756
C 0.339 -2.126 0.389
C 0.511 -0.749 0.455
H 0.845 3.262 0.516
H 1.778 1.798 0.906
H -1.084 0.166 -2.387
H -1.409 -2.319 -2.516
H 0.726 -2.784 1.151
H 1.045 -0.336 1.298

19
O=C(F)CC(=O)c1ccc(F)cc1 conformer 3, 0.01 kcal/mol
O -2.053 -0.372 -3.912
C -0.986 -0.241 -3.423
F 0.126 -0.649 -4.059
C -0.648 0.378 -2.101
C -0.331 -0.709 -1.080
O -0.416 -1.877 -1.386
C 0.067 -0.280 0.286
C 0.356 -1.272 1.228
C 0.730 -0.932 2.516
C 0.809 0.412 2.846
F 1.173 0.748 4.089
C 0.528 1.420 1.942
C 0.155 1.063 0.653
H 0.212 1.038 -2.214
H -1.501 0.963 -1.761
H 0.281 -2.307 0.927
H 0.959 -1.679 3.260
H 0.603 2.452 2.248
H -0.065 1.845 -0.059

19
O=C(F)CC(=O)c1ccc(F)cc1 conformer 4, 0.21 kcal/mol
O -0.961 -2.581 -1.036
C -0.762 -1.943 -2.009
F -1.482 -2.152 -3.131
C 0.240 -0.853 -2.234
C 1.098 -0.590 -1.006
O 2.252 -0.961 -1.005
C 0.507 0.131 0.149
C -0.819 0.566 0.165
C -1.330 1.240 1.267
C -0.491 1.469 2.342
F -0.973 2.121 3.405
C 0.830 1.050 2.361
C 1.323 0.377 1.256
H -0.293 0.039 -2.563
H 0.898 -1.163 -3.045
H -1.474 0.383 -0.674
H -2.352 1.583 1.300
H 1.443 1.252 3.227
H 2.346 0.031 1.231